# Conformers of C=C[C@H](C[C@H](C=C)C(F)(F)F)SC (computed, isolated molecules, atoms numbered as in the SMILES, hydrogens last, from a machine-learned potential, ±0.4 kJ/mol)

conformer,shape,energy above the lowest (kJ/mol)
1,C1-C2-C3-C4 -128°; C2-C3-C4-C5 174°; C3-C4-C5-C6 -61°; C4-C5-C6-C7 116°; C4-C5-C8-F9 62°,0.00
2,C1-C2-C3-C4 10°; C2-C3-C4-C5 176°; C3-C4-C5-C6 -65°; C4-C5-C6-C7 114°; C4-C5-C8-F9 61°,0.88
3,C1-C2-C3-C4 11°; C2-C3-C4-C5 174°; C3-C4-C5-C6 -72°; C4-C5-C6-C7 -10°; C4-C5-C8-F9 60°,6.15
4,C1-C2-C3-C4 -127°; C2-C3-C4-C5 57°; C3-C4-C5-C6 -168°; C4-C5-C6-C7 117°; C4-C5-C8-F9 -63°,6.75
5,C1-C2-C3-C4 1°; C2-C3-C4-C5 174°; C3-C4-C5-C6 -59°; C4-C5-C6-C7 117°; C4-C5-C8-F9 -177°,10.07